Computed conformers (gas phase, atoms numbered as in the SMILES, hydrogens last, from a machine-learned potential, ±0.004 eV)

OCC[C@@H]1CC[C@H]1Cc1ccccc1

conformer  shape                                                                                       ΔE (eV)
1          H15-O1-C2-C3 -55°; O1-C2-C3-C4 -63°; C2-C3-C4-C5 -78°; C6-C7-C8-C9 162°; C7-C8-C9-C10 76°   0.000
2          H15-O1-C2-C3 179°; O1-C2-C3-C4 -63°; C2-C3-C4-C5 -67°; C6-C7-C8-C9 172°; C7-C8-C9-C10 -93°  0.018
3          H15-O1-C2-C3 79°; O1-C2-C3-C4 -66°; C2-C3-C4-C5 -176°; C6-C7-C8-C9 173°; C7-C8-C9-C10 79°   0.023
4          H15-O1-C2-C3 65°; O1-C2-C3-C4 59°; C2-C3-C4-C5 -177°; C6-C7-C8-C9 177°; C7-C8-C9-C10 70°    0.034
5          H15-O1-C2-C3 177°; O1-C2-C3-C4 -65°; C2-C3-C4-C5 -70°; C6-C7-C8-C9 -70°; C7-C8-C9-C10 94°   0.045

OCC[C@@H]1CC[C@@H]1[SiH3]

conformer  shape                                                  ΔE (eV)
1          H9-O1-C2-C3 -178°; O1-C2-C3-C4 64°; C2-C3-C4-C5 178°   0.000
2          H9-O1-C2-C3 -65°; O1-C2-C3-C4 -62°; C2-C3-C4-C5 -69°   0.012
3          H9-O1-C2-C3 -180°; O1-C2-C3-C4 178°; C2-C3-C4-C5 -69°  0.024
4          H9-O1-C2-C3 -61°; O1-C2-C3-C4 68°; C2-C3-C4-C5 -73°    0.026
5          H9-O1-C2-C3 180°; O1-C2-C3-C4 64°; C2-C3-C4-C5 -73°    0.027

OCC[C@@H]1CC[C@H]1[SiH3]

conformer  shape                                                  ΔE (eV)
1          H9-O1-C2-C3 -175°; O1-C2-C3-C4 58°; C2-C3-C4-C5 166°   0.000
2          H9-O1-C2-C3 -65°; O1-C2-C3-C4 -62°; C2-C3-C4-C5 -70°   0.031
3          H9-O1-C2-C3 -179°; O1-C2-C3-C4 179°; C2-C3-C4-C5 -69°  0.043
4          H9-O1-C2-C3 179°; O1-C2-C3-C4 63°; C2-C3-C4-C5 -75°    0.043
5          H9-O1-C2-C3 -61°; O1-C2-C3-C4 -177°; C2-C3-C4-C5 -68°  0.049